Effects of one substituent (computed, isolated molecules, 298.15 K, ±0.4 kcal/mol)

**Bond dissociation enthalpy**

substituent     molecule                   product                             bond dissociation enthalpy (kcal/mol)
dihydroxyboryl  O=[N+]([O-])CCB(O)O        O=[N+]([O-])[CH]CB(O)O + [H]        92.8
H               CC[N+](=O)[O-]             C[CH][N+](=O)[O-] + [H]             95.7
4-aminophenyl   Nc1ccc(CC[N+](=O)[O-])cc1  Nc1ccc(C[CH][N+](=O)[O-])cc1 + [H]  96.8
benzyl          O=[N+]([O-])CCCc1ccccc1    O=[N+]([O-])[CH]CCc1ccccc1 + [H]    97.0
propargyl       C#CCCC[N+](=O)[O-]         C#CCC[CH][N+](=O)[O-] + [H]         97.1
ethynyl         C#CCC[N+](=O)[O-]          C#CC[CH][N+](=O)[O-] + [H]          97.1
chloro          O=[N+]([O-])CCCl           O=[N+]([O-])[CH]CCl + [H]           98.0
acetoxy         CC(=O)OCC[N+](=O)[O-]      CC(=O)OC[CH][N+](=O)[O-] + [H]      99.5

**Imine formation with methylamine with CN**

substituent      molecule           product                 reaction enthalpy (kcal/mol)
mercapto         O=CCCS             CN=CCCS + O             -5.2
4-chlorophenyl   O=CCCc1ccc(Cl)cc1  CN=CCCc1ccc(Cl)cc1 + O  -5.0
phenyl           O=CCCc1ccccc1      CN=CCCc1ccccc1 + O      -4.8
isopropyl        CC(C)CCC=O         CN=CCCC(C)C + O         -4.8
propargyl        C#CCCCC=O          C#CCCCC=NC + O          -4.7
methoxycarbonyl  COC(=O)CCC=O       CN=CCCC(=O)OC + O       -4.4
methoxymethyl    COCCCC=O           CN=CCCCOC + O           -4.3
4-pyridyl        O=CCCc1ccncc1      CN=CCCc1ccncc1 + O      -4.3